Isomers (computed, isolated molecules, 298.15 K)

**C6H8O2S (±0.4 kcal/mol)**

isomer: ΔH relative to the lowest isomer listed (kcal/mol)
- O=C(O)[C@@H]1CCC=C1S: 0.0
- C=C(C)C(=O)CC(=O)S: 13.9
- C=CC(=O)CC(=O)SC: 17.3
- C[S@@](=O)Cc1ccco1: 35.5
- C=C/C=C/C(=O)[S@@](C)=O: 48.9
- COC(=O)[C@@H]1C=C1SC: 55.1
- C=CC=C=CS(C)(=O)=O: 63.8
- C#CC/C(O)=C/[S@@](C)=O: 67.2

**C8H9ClF3NO4 (±0.3 kcal/mol)**

- COC(=O)[C@@]1(C(N)=O)CO[C@H](C(F)(F)F)[C@H]1Cl: 0.0
- COC(=O)[C@@]1(C(N)=O)CO[C@@H](C(F)(F)F)[C@@H]1Cl: 0.0
- COC(=O)[C@@]1(C(N)=O)CO[C@@H](C(F)(F)F)[C@H]1Cl: 2.2
- COC(=O)[C@@]1(C(N)=O)CO[C@H](C(F)(F)F)[C@@H]1Cl: 3.4

**C7H19N4P (±0.5 kcal/mol)**

- CP(C)NC[C@@H]1CCN[C@H]1NN: 0.0
- C[P@@](CNN)N1CCCCNC1: 12.7

**C7H7F3N4O (±0.7 kcal/mol)**

- NC(=O)c1cnnc(CNC(F)(F)F)c1: 0.0
- C=C(N)c1nncnc1COC(F)(F)F: 29.7
- C=C(O)c1nnccc1N(N)C(F)(F)F: 48.4